Conformers (calculated, isolated molecules, atoms numbered as in the SMILES, hydrogens last, machine-learned potential, ±0.1 kcal/mol)

**O=[N+]([O-])c1c(Cl)nsc1C(F)F**

| conformer | shape | energy above the lowest (kcal/mol) |
| --- | --- | --- |
| 1 | O1-N2-C4-C5 155°; S8-C9-C10-F11 -4° | 0.00 |
| 2 | O1-N2-C4-C5 -48°; S8-C9-C10-F11 139° | 4.01 |

**O=[N+]([O-])c1c(NO)ccc(O)c1C(F)F**

| conformer | shape | energy above the lowest (kcal/mol) |
| --- | --- | --- |
| 1 | O1-N2-C4-C5 -133°; C4-C5-N6-O7 -170°; C5-N6-O7-H17 -123°; C9-C10-O11-H20 -175°; C10-C12-C13-F14 -125°; hydrogen bond N6-H···O3 2.09 Å | 0.00 |
| 2 | O1-N2-C4-C5 -139°; C4-C5-N6-O7 141°; C5-N6-O7-H17 127°; C9-C10-O11-H20 -174°; C10-C12-C13-F14 -11°; hydrogen bond N6-H···O3 1.98 Å | 1.05 |
| 3 | O1-N2-C4-C5 -126°; C4-C5-N6-O7 48°; C5-N6-O7-H17 -116°; C9-C10-O11-H20 -177°; C10-C12-C13-F14 -120° | 2.17 |
| 4 | O1-N2-C4-C5 123°; C4-C5-N6-O7 169°; C5-N6-O7-H17 123°; C9-C10-O11-H20 2°; C10-C12-C13-F14 -97°; hydrogen bond N6-H···O3 2.14 Å | 2.47 |